Geometry and vibrations, computed (gas phase, Å, at the energy minimum)

**C1CC[C@]23CCSCC[C@@H]2C[C@@H]3C1, C12H20S**

Harmonic vibrations (cm^-1): 99, 116, 156, 186, 215, 230, 278, 298, 319, 347, 377, 411, 438, 453, 494, 544, 584, 605, 656, 688, 707, 750, 799, 831, 849, 888, 896, 909, 924, 962, 975, 989, 1001, 1015, 1033, 1053, 1070, 1082, 1098, 1111, 1127, 1157, 1178, 1185, 1195, 1225, 1233, 1238, 1261, 1266, 1270, 1293, 1308, 1316, 1324, 1338, 1359, 1361, 1372, 1380, 1390, 1391, 1395, 1430, 1461, 1471, 1478, 1484, 1490, 1495, 1498, 1502, 1513, 3002, 3012, 3016, 3022, 3023, 3030, 3039, 3044, 3048, 3054, 3054, 3059, 3060, 3070, 3074, 3076, 3080, 3099, 3109, 3112
Zero-point energy: 789 kJ/mol
Entropy at 298.15 K (vibrations below 60 cm^-1 counted as 60): 433.9 J/(mol K)
Rotational constants (GHz): 1.340, 0.517, 0.471

33
C1CC[C@]23CCSCC[C@@H]2C[C@@H]3C1 C12H20S
H -2.0200 -0.5004 0.9591
H 0.6700 2.2007 -2.0901
C -1.4625 -0.4088 0.0249
H 1.9210 3.1562 -1.3167
H 1.5089 -2.2486 1.1817
C -0.6237 1.5169 0.3746
H -0.2455 -0.1289 2.5208
H 2.7067 0.8276 -1.6111
H -1.3940 -1.5107 -1.8300
H -2.7329 1.4101 -0.4457
S -0.7267 -2.9826 1.5494
C -0.8679 -2.8625 -0.2550
C 0.7129 -1.9208 1.8514
H 0.1490 -2.8465 -0.6474
C -1.6728 -1.6714 -0.7850
H 1.5334 -1.0533 -0.5787
H 2.5230 1.1678 0.1009
H 1.4203 0.0889 2.0001
H 0.8627 2.9752 0.8494
H -1.4442 1.0493 -1.6121
C -0.0346 0.0727 0.4077
H -1.3173 -3.8015 -0.5759
H -1.0755 1.7177 1.3492
C 1.2234 2.3334 -1.1556
C 1.9704 1.0453 -0.8360
H -0.3496 3.5436 -0.2825
C 0.2676 2.6807 -0.0204
C 0.4786 -0.4159 1.7541
C -1.7351 0.9911 -0.5620
H 1.0285 -2.1762 2.8634
C 0.9895 -0.1185 -0.7210
H -2.7367 -1.9179 -0.7814
H 0.4728 -0.2126 -1.6801

**N#C[C@]1([C@@H](C=O)Sc2ccccc2)CO[C@H](F)N1, C12H11FN2O2S**

Harmonic vibrations (cm^-1): 22, 48, 56, 66, 92, 110, 118, 132, 163, 189, 213, 243, 273, 302, 356, 407, 413, 420, 430, 506, 514, 537, 552, 560, 623, 654, 696, 702, 721, 762, 803, 855, 858, 891, 921, 936, 944, 980, 991, 998, 1010, 1018, 1043, 1044, 1087, 1097, 1115, 1121, 1145, 1175, 1194, 1200, 1205, 1220, 1270, 1307, 1319, 1348, 1363, 1375, 1403, 1407, 1455, 1475, 1514, 1516, 1624, 1632, 1770, 2281, 2966, 3035, 3081, 3147, 3152, 3183, 3190, 3198, 3204, 3211, 3606
Zero-point energy: 567 kJ/mol
Entropy at 298.15 K (vibrations below 60 cm^-1 counted as 60): 542.9 J/(mol K)
Rotational constants (GHz): 0.591, 0.341, 0.283

29
N#C[C@]1([C@@H](C=O)Sc2ccccc2)CO[C@H](F)N1 C12H11FN2O2S
H -3.9214 -0.0047 1.7711
C -0.6588 0.8031 1.3588
N 0.4678 -0.8850 -1.0052
H -1.4898 2.5998 -1.5722
C -0.0794 -0.1874 2.1511
H -2.4942 1.6717 0.6559
F 1.9544 -2.6154 -1.4402
O -1.5205 0.7017 -2.2522
N 1.4489 0.2954 -4.1471
H 0.9730 2.4337 -1.5848
C 1.4333 -1.7667 -0.4647
H 1.0462 -2.4071 0.3219
H -0.4374 -1.8782 3.4161
C -2.8473 -0.0594 1.8762
C -2.2707 -1.0552 2.6564
H -0.2241 -1.2862 -1.6189
O 2.4308 -0.9625 0.0261
H 0.9970 -0.2368 2.2363
C -0.8876 -1.1115 2.8013
C 1.3110 0.2627 -2.9992
C 0.4275 1.5841 -1.1592
C -2.0447 0.8806 1.2393
H -2.8970 -1.7793 3.1574
H 2.8333 1.0118 -0.2913
C -0.9778 1.6345 -1.7152
C 1.1600 0.2806 -1.5282
S 0.3919 2.0199 0.6060
H 3.3160 -0.0805 -1.6236
C 2.5596 0.1362 -0.8718

**C=C(CO/C=C/COC)c1ccc(F)cc1, C13H15FO2**

Harmonic vibrations (cm^-1): 23, 27, 37, 67, 94, 108, 116, 142, 193, 209, 236, 298, 311, 333, 358, 394, 407, 422, 475, 494, 506, 534, 602, 644, 659, 696, 730, 758, 819, 826, 844, 857, 929, 941, 957, 969, 972, 976, 980, 1024, 1033, 1038, 1115, 1120, 1138, 1162, 1182, 1184, 1210, 1242, 1262, 1270, 1296, 1306, 1322, 1328, 1353, 1371, 1402, 1408, 1436, 1463, 1476, 1495, 1500, 1517, 1520, 1555, 1635, 1657, 1687, 1701, 2989, 2996, 3005, 3060, 3064, 3094, 3141, 3154, 3186, 3195, 3195, 3197, 3217, 3218, 3244
Zero-point energy: 666 kJ/mol
Entropy at 298.15 K (vibrations below 60 cm^-1 counted as 60): 531.9 J/(mol K)
Rotational constants (GHz): 1.181, 0.187, 0.170

31
C=C(CO/C=C/COC)c1ccc(F)cc1 C13H15FO2
H -0.0903 -3.9814 -1.5147
C 0.7329 2.0765 1.0935
H -0.1808 3.1233 2.7308
H 0.0669 0.6996 -1.3441
C -0.6340 0.6348 -0.5047
O -0.3224 -0.5129 0.2722
C -0.2999 -1.6872 -0.3973
H -1.6416 0.5454 -0.9162
O -1.7032 -3.7385 -2.7866
H -2.2610 -4.7814 -1.0865
C -2.6395 -4.0130 -1.7689
H -0.8219 -1.1028 -2.3644
F 4.2680 2.7689 3.0892
C -0.4637 -3.2805 -2.2719
H -2.8811 -3.1202 -1.1879
C 1.9368 3.0258 2.9776
H -3.5388 -4.3795 -2.2551
C 1.9449 1.5920 0.5941
H -2.4964 2.4774 -0.0767
C -0.5420 -1.9032 -1.6937
C -0.5368 1.8469 0.3711
H -1.5146 3.6182 0.9933
H 4.0835 1.4621 0.8727
H 0.2183 -3.3041 -3.1202
C -1.5716 2.6922 0.4396
H 1.9648 1.0216 -0.3234
H -0.0397 -2.4982 0.2706
C 0.7498 2.7819 2.3004
C 3.1432 1.8289 1.2558
C 3.1155 2.5461 2.4366
H 1.9549 3.5612 3.9149

**C=C[C@H](S/C=C\C(C)C)C(=C)C, C11H18S**

Harmonic vibrations (cm^-1): 17, 26, 38, 56, 93, 105, 132, 164, 230, 234, 239, 257, 272, 302, 349, 373, 399, 419, 466, 506, 538, 610, 644, 686, 735, 744, 809, 867, 889, 923, 933, 935, 951, 960, 962, 977, 1006, 1022, 1026, 1070, 1136, 1140, 1164, 1200, 1220, 1248, 1254, 1318, 1329, 1336, 1353, 1390, 1401, 1413, 1420, 1450, 1462, 1484, 1493, 1497, 1500, 1508, 1515, 1655, 1688, 1694, 3026, 3027, 3034, 3035, 3043, 3098, 3099, 3104, 3113, 3116, 3132, 3133, 3143, 3151, 3158, 3164, 3237, 3241
Zero-point energy: 684 kJ/mol
Entropy at 298.15 K (vibrations below 60 cm^-1 counted as 60): 517.4 J/(mol K)
Rotational constants (GHz): 1.278, 0.419, 0.370

30
C=C[C@H](S/C=C\C(C)C)C(=C)C C11H18S
C -2.7503 2.5217 -0.6336
C -0.3886 0.3800 0.5604
H -0.7474 2.1724 1.5411
H 2.4286 -1.9843 1.7669
H -0.0834 -0.1256 1.4691
C 0.8874 -1.8264 -0.4809
H -0.9572 4.3945 0.3436
C -0.6632 -3.3167 0.9016
H 1.2899 -3.0623 2.7440
H -0.7098 -3.8889 1.8253
H -3.1362 2.9976 0.2695
H 4.1118 -0.9689 -1.4638
C 1.4938 -2.5214 1.8301
H -1.5211 -2.6464 0.8570
C -0.7554 1.6663 0.5802
C 2.2117 -1.1396 -0.5729
H -0.8773 1.9625 -1.5053
S -0.4501 -0.6270 -0.8724
H -3.0950 3.0985 -1.4925
C -1.2224 2.4657 -0.5979
H 2.3554 -0.2864 0.0806
C 3.1753 -1.5050 -1.4158
H -3.1764 1.5210 -0.6961
H -0.7549 -4.0063 0.0602
H 0.4571 3.8429 -0.5574
C -0.6319 3.8714 -0.5579
C 0.6230 -2.5495 0.8181
H -0.9597 4.4538 -1.4188
H 3.0483 -2.3474 -2.0832
H 0.7979 -2.5461 -1.2994

**COC[C@H](C#N)C(=O)O, C5H7NO3**

Harmonic vibrations (cm^-1): 30, 63, 110, 120, 137, 220, 262, 313, 367, 421, 473, 556, 614, 649, 751, 845, 978, 1020, 1069, 1113, 1173, 1176, 1192, 1239, 1261, 1296, 1315, 1413, 1427, 1482, 1502, 1510, 1525, 1836, 2299, 3007, 3014, 3060, 3072, 3103, 3154, 3768
Zero-point energy: 323 kJ/mol
Entropy at 298.15 K (vibrations below 60 cm^-1 counted as 60): 410.0 J/(mol K)
Rotational constants (GHz): 2.088, 1.207, 0.891

16
COC[C@H](C#N)C(=O)O C5H7NO3
H -3.1618 0.9644 0.1299
H -0.2752 -0.0498 -1.8313
O 0.7133 -1.1083 1.7829
H 1.9209 0.5132 2.8766
C -0.2544 -0.1858 -0.7455
N 2.9998 -1.0579 -1.4976
H 1.2565 1.2811 -0.3243
H -2.7066 -0.7465 -0.0376
C 1.1100 0.2090 -0.2002
O -1.1816 0.6523 -0.1085
C -2.5119 0.2690 -0.3908
H -2.7143 0.3187 -1.4640
O 1.8834 0.8012 1.9553
H -0.4463 -1.2376 -0.5141
C 2.1767 -0.4930 -0.9154
C 1.1915 -0.1301 1.2848

**C#C[C@H]1N[C@@H]1CC(=O)O, C6H7NO2**

Harmonic vibrations (cm^-1): 46, 61, 96, 152, 212, 307, 361, 418, 518, 533, 566, 628, 640, 660, 672, 796, 866, 900, 962, 975, 1047, 1062, 1118, 1159, 1176, 1219, 1273, 1278, 1307, 1359, 1413, 1455, 1494, 1820, 2177, 3057, 3113, 3167, 3180, 3464, 3522, 3770
Zero-point energy: 323 kJ/mol
Entropy at 298.15 K (vibrations below 60 cm^-1 counted as 60): 395.3 J/(mol K)
Rotational constants (GHz): 5.540, 0.711, 0.689

16
C#C[C@H]1N[C@@H]1CC(=O)O C6H7NO2
H -2.3279 1.3679 -3.2128
H 2.1068 0.2745 -0.0971
O -2.3208 1.3486 -2.2476
C -1.2764 0.5735 -1.8927
C 0.6863 0.0497 1.3567
C 1.4581 -0.9878 1.9899
H -1.2735 1.4237 0.0519
H 0.1544 0.7119 2.0260
O -0.5480 0.0533 -2.6951
C 2.1272 -1.8531 2.4976
H 0.3378 -1.1588 -0.4338
H 2.7121 -2.6176 2.9448
C -1.1744 0.4362 -0.3974
H -2.0261 -0.1597 -0.0626
N 1.2419 0.7322 0.1669
C 0.1224 -0.1945 0.0055